Bonds broken and formed, computed (gas phase, 298.15 K, bond dissociation enthalpies in kcal/mol, ±0.5 kcal/mol):

C=CCC(CO)OC(F)(F)F + BrBr (bromine) -> OCC(CBr)OC(F)(F)F + C=CBr: ΔH -3.2 kcal/mol
  broken: C-C in C=CCC(CO)OC(F)(F)F 101.6, Br-Br in BrBr (bromine) 46.0
  formed: C-Br in OCC(CBr)OC(F)(F)F 71.0, C-Br in C=CBr 79.8

CC(C)CC(C)[N+](=O)[O-] + N (ammonia) -> CC(N)[N+](=O)[O-] + CC(C)C (isobutane): ΔH 5.0 kcal/mol
  broken: C-C in CC(C)CC(C)[N+](=O)[O-] 87.4, N-H in N (ammonia) 107.2
  formed: C-N in CC(N)[N+](=O)[O-] 87.8, C-H in CC(C)C (isobutane) 101.8

COC(=S)CC(C)(C)C + Cl (hydrogen chloride) -> CCl (chloromethane) + CC(C)(C)CC(O)=S: ΔH -2.0 kcal/mol
  broken: C-O in COC(=S)CC(C)(C)C 62.5, Cl-H in Cl (hydrogen chloride) 103.0
  formed: C-Cl in CCl (chloromethane) 83.6, O-H in CC(C)(C)CC(O)=S 83.9